## Conformers (calculated, gas phase, atoms numbered as in the SMILES, hydrogens last, ±0.1 kcal/mol)

### C[C@H](Br)[C@@H]1C[C@H](C(F)(F)F)N1

conformer: shape | ΔE (kcal/mol)
1: C1-C2-C4-C5 -68°; C5-C6-C7-F8 74° | 0.00
2: C1-C2-C4-C5 49°; C5-C6-C7-F8 -47° | 0.48
3: C1-C2-C4-C5 -76°; C5-C6-C7-F8 -46° | 1.85
4: C1-C2-C4-C5 168°; C5-C6-C7-F8 -46° | 2.15
5: C1-C2-C4-C5 173°; C5-C6-C7-F8 67° | 3.94

### O=C1OC[C@H](CCl)[C@@H]1O

1: C4-C5-C6-Cl7 68°; C5-C8-O9-H16 -143° | 0.00
2: C4-C5-C6-Cl7 -51°; C5-C8-O9-H16 -137° | 1.48
3: C4-C5-C6-Cl7 62°; C5-C8-O9-H16 -169° | 2.00
4: C4-C5-C6-Cl7 176°; C5-C8-O9-H16 -172° | 2.37
5: C4-C5-C6-Cl7 163°; C5-C8-O9-H16 -143°; hydrogen bond O9-H···O1 2.29 Å | 3.54

### O=Cc1cccc2cc(-c3ccccc3)[nH]c12

1: O1-C2-C3-C4 179°; C8-C9-C10-C11 -25°; hydrogen bond N16-H···O1 2.22 Å | 0.00
2: O1-C2-C3-C4 1°; C8-C9-C10-C11 -28° | 6.54